# Computed bonds broken and formed (isolated molecules, 298.15 K, bond dissociation enthalpies in kcal/mol, ±0.4 kcal/mol)

CCCNCO + water, O -> CCCNO + methanol, CO: ΔH 44.0 kcal/mol
  broken: N-C in CCCNCO 84.2, O-H in water, O 118.6
  formed: N-O in CCCNO 62.8, C-H in methanol, CO 96.0